**Computed acidities of CC(=O)NCc1cccc(C(CN)C(CF)n2cnnn2)c1 (isolated molecules, 298.15 K, ±0.03 eV)**

| ion formed | atom | deprotonation enthalpy (eV) |
| --- | --- | --- |
| CC(=O)[N-]Cc1cccc(C(CN)C(CF)n2cnnn2)c1 | N | 14.866 |
| [CH2-]C(=O)NCc1cccc(C(CN)C(CF)n2cnnn2)c1 | C | 15.617 |
| CC(=O)NCc1cccc(C(C[NH-])C(CF)n2cnnn2)c1 | N | 15.942 |